# Computed conformers (isolated molecules, atoms numbered as in the SMILES, hydrogens last, machine-learned potential, ±0.004 eV)

## [SiH3]C/N=C\Cc1ccccc1

conformer	shape	ΔE (eV)
1	Si1-C2-N3-C4 -96°; N3-C4-C5-C6 171°; C4-C5-C6-C7 -89°	0.000
2	Si1-C2-N3-C4 -95°; N3-C4-C5-C6 -110°; C4-C5-C6-C7 -118°	0.016
3	Si1-C2-N3-C4 -91°; N3-C4-C5-C6 -131°; C4-C5-C6-C7 -104°	0.019

## [SiH3]C/N=C/Oc1ccccc1

conformer	shape	ΔE (eV)
1	Si1-C2-N3-C4 -114°; N3-C4-O5-C6 -2°; C4-O5-C6-C7 94°	0.000
2	Si1-C2-N3-C4 111°; N3-C4-O5-C6 -161°; C4-O5-C6-C7 40°	0.056
3	Si1-C2-N3-C4 108°; N3-C4-O5-C6 158°; C4-O5-C6-C7 -39°	0.059
4	Si1-C2-N3-C4 116°; N3-C4-O5-C6 -173°; C4-O5-C6-C7 -94°	0.101
5	Si1-C2-N3-C4 179°; N3-C4-O5-C6 0°; C4-O5-C6-C7 -93°	0.113

## [SiH3]C/N=C\Oc1ccccc1

conformer	shape	ΔE (eV)
1	Si1-C2-N3-C4 -94°; N3-C4-O5-C6 -165°; C4-O5-C6-C7 43°	0.000
2	Si1-C2-N3-C4 -91°; N3-C4-O5-C6 167°; C4-O5-C6-C7 -46°	0.002
3	Si1-C2-N3-C4 89°; N3-C4-O5-C6 -164°; C4-O5-C6-C7 43°	0.002

## CC(=O)C/C=N\N

conformer	shape	ΔE (eV)
1	C1-C2-C4-C5 -92°; C2-C4-C5-N6 -78°; C5-N6-N7-H14 40°; hydrogen bond N7-H···O3 2.08 Å	0.000
2	C1-C2-C4-C5 -45°; C2-C4-C5-N6 -59°; C5-N6-N7-H14 -34°	0.056
3	C1-C2-C4-C5 76°; C2-C4-C5-N6 -97°; C5-N6-N7-H14 -157°	0.110

## CC/C=N\N

conformer	shape	ΔE (eV)
1	C1-C2-C3-N4 -76°; C3-N4-N5-H12 -32°	0.000
2	C1-C2-C3-N4 -87°; C3-N4-N5-H12 38°	0.010

## COC(=O)/C=N/N

conformer	shape	ΔE (eV)
1	C1-O2-C3-O4 0°; O2-C3-C5-N6 1°; C5-N6-N7-H12 -25°	0.000
2	C1-O2-C3-O4 0°; O2-C3-C5-N6 180°; C5-N6-N7-H12 -25°	0.029